**Calculated conformers (isolated molecules, atoms numbered as in the SMILES, hydrogens last, machine-learned potential, ±0.4 kJ/mol)**

**C#CC[C@H](C=C)C[C@H](C=C)C(=C)C**

| conformer | shape | ΔE (kJ/mol) |
| --- | --- | --- |
| 1 | C2-C3-C4-C5 63°; C3-C4-C5-C6 120°; C3-C4-C7-C8 -175°; C4-C7-C8-C9 -175°; C7-C8-C9-C10 121° | 0.0 |
| 2 | C2-C3-C4-C5 -171°; C3-C4-C5-C6 -111°; C3-C4-C7-C8 -167°; C4-C7-C8-C9 -178°; C7-C8-C9-C10 -4° | 0.1 |
| 3 | C2-C3-C4-C5 -171°; C3-C4-C5-C6 -12°; C3-C4-C7-C8 -173°; C4-C7-C8-C9 -178°; C7-C8-C9-C10 -142° | 2.0 |
| 4 | C2-C3-C4-C5 -59°; C3-C4-C5-C6 -111°; C3-C4-C7-C8 -166°; C4-C7-C8-C9 -178°; C7-C8-C9-C10 -3° | 4.0 |
| 5 | C2-C3-C4-C5 69°; C3-C4-C5-C6 -109°; C3-C4-C7-C8 -167°; C4-C7-C8-C9 -178°; C7-C8-C9-C10 -3° | 4.3 |

**C#CC[C@H](C=C)C[C@@H](C=C)C(=C)C**

| conformer | shape | ΔE (kJ/mol) |
| --- | --- | --- |
| 1 | C2-C3-C4-C5 74°; C3-C4-C5-C6 -4°; C3-C4-C7-C8 -57°; C4-C7-C8-C9 180°; C7-C8-C9-C10 3° | 0.0 |
| 2 | C2-C3-C4-C5 -175°; C3-C4-C5-C6 121°; C3-C4-C7-C8 -168°; C4-C7-C8-C9 73°; C7-C8-C9-C10 9° | 0.1 |
| 3 | C2-C3-C4-C5 -63°; C3-C4-C5-C6 117°; C3-C4-C7-C8 -174°; C4-C7-C8-C9 65°; C7-C8-C9-C10 -121° | 1.5 |
| 4 | C2-C3-C4-C5 73°; C3-C4-C5-C6 -3°; C3-C4-C7-C8 -52°; C4-C7-C8-C9 178°; C7-C8-C9-C10 -119° | 3.1 |
| 5 | C2-C3-C4-C5 68°; C3-C4-C5-C6 -113°; C3-C4-C7-C8 -165°; C4-C7-C8-C9 69°; C7-C8-C9-C10 -119° | 5.2 |

**CCC[P@](C)[C@H](COC(F)(F)F)OCOc1ccnnc1**

| conformer | shape | ΔE (kJ/mol) |
| --- | --- | --- |
| 1 | C1-C2-C3-P4 -68°; C2-C3-P4-C5 -80°; C3-P4-C6-C7 179°; P4-C6-C7-O8 172°; C6-C7-O8-C9 171° | 0.0 |
| 2 | C1-C2-C3-P4 -177°; C2-C3-P4-C5 -76°; C3-P4-C6-C7 175°; P4-C6-C7-O8 157°; C6-C7-O8-C9 172° | 5.8 |
| 3 | C1-C2-C3-P4 -62°; C2-C3-P4-C5 -167°; C3-P4-C6-C7 168°; P4-C6-C7-O8 155°; C6-C7-O8-C9 170° | 8.5 |
| 4 | C1-C2-C3-P4 -176°; C2-C3-P4-C5 -72°; C3-P4-C6-C7 179°; P4-C6-C7-O8 177°; C6-C7-O8-C9 -103° | 12.3 |
| 5 | C1-C2-C3-P4 -73°; C2-C3-P4-C5 -89°; C3-P4-C6-C7 68°; P4-C6-C7-O8 -57°; C6-C7-O8-C9 -176° | 15.3 |

**CCC/C=C/NC(C)=O**

| conformer | shape | ΔE (kJ/mol) |
| --- | --- | --- |
| 1 | C1-C2-C3-C4 -177°; C2-C3-C4-C5 -117°; C4-C5-N6-C7 -179°; C5-N6-C7-C8 178° | 0.0 |
| 2 | C1-C2-C3-C4 66°; C2-C3-C4-C5 -118°; C4-C5-N6-C7 180°; C5-N6-C7-C8 179° | 0.3 |
| 3 | C1-C2-C3-C4 180°; C2-C3-C4-C5 1°; C4-C5-N6-C7 -179°; C5-N6-C7-C8 178° | 1.6 |
| 4 | C1-C2-C3-C4 -62°; C2-C3-C4-C5 -114°; C4-C5-N6-C7 -179°; C5-N6-C7-C8 179° | 2.2 |
| 5 | C1-C2-C3-C4 -177°; C2-C3-C4-C5 -117°; C4-C5-N6-C7 180°; C5-N6-C7-C8 -1° | 5.7 |